**Tautomers, calculated (isolated molecules, 298.15 K, ±0.4 kcal/mol)**

| tautomer A | tautomer B | ΔH (A to B) (kcal/mol) | ΔG (A to B) (kcal/mol) |
| --- | --- | --- | --- |
| [O-][N+](O)=C1CCCCS1 | O=[N+]([O-])C1CCCCS1 | -11.7 | -11.2 |